## Bond strengths, computed (gas phase, 298.15 K, some bonds left out, from a machine-learned potential, ±2 kJ/mol)

### CC(C)C(C)(C)CC=O

bond  radicals formed             bond dissociation enthalpy (kJ/mol)
C-C   [CH3] + C[CH]C(C)(C)CC=O    361.2
C-C   C[CH]C + C[C](C)CC=O        339.0
C-C   C[C](CC=O)C(C)C + [CH3]     353.5
C-C   C[C](C)C(C)C + [CH2]C=O     325.0
C-C   [CH2]C(C)(C)C(C)C + [CH]=O  345.6
C-H   [CH2]C(C)C(C)(C)CC=O + [H]  421.3
C-H   C[C](C)C(C)(C)CC=O + [H]    402.5
C-H   [CH2]C(C)(CC=O)C(C)C + [H]  424.2
C-H   CC(C)C(C)(C)[CH]C=O + [H]   378.5
C-H   CC(C)C(C)(C)C[C]=O + [H]    368.4

### O=C1CCCCC1Cl

bond  radicals formed        bond dissociation enthalpy (kJ/mol)
C-Cl  O=C1[CH]CCCC1 + [Cl]   314.4
C-H   O=C1[CH]CCCC1Cl + [H]  385.3
C-H   O=C1C[CH]CCC1Cl + [H]  413.5
C-H   O=C1CC[CH]CC1Cl + [H]  417.9
C-H   O=C1CCC[CH]C1Cl + [H]  408.3
C-H   O=C1CCCC[C]1Cl + [H]   368.3

### NCC1CC(S)OC1=O

bond  radicals formed            bond dissociation enthalpy (kJ/mol)
C-N   [NH2] + [CH2]C1CC(S)OC1=O  368.9
C-C   [CH2]N + O=C1[CH]CC(S)O1   334.3
C-S   NCC1C[CH]OC1=O + [SH]      306.9
N-H   [NH]CC1CC(S)OC1=O + [H]    423.9
C-H   N[CH]C1CC(S)OC1=O + [H]    385.1
C-H   NC[C]1CC(S)OC1=O + [H]     391.8
C-H   NCC1[CH]C(S)OC1=O + [H]    418.6
C-H   NCC1C[C](S)OC1=O + [H]     394.9
S-H   NCC1CC([S])OC1=O + [H]     370.4

### CC(C)C1CCNCS1

bond  radicals formed          bond dissociation enthalpy (kJ/mol)
C-C   [CH3] + C[CH]C1CCNCS1    351.2
C-C   C[CH]C + [CH]1CCNCS1     327.4
C-H   [CH2]C(C)C1CCNCS1 + [H]  414.2
C-H   C[C](C)C1CCNCS1 + [H]    391.6
C-H   CC(C)[C]1CCNCS1 + [H]    375.2
C-H   CC(C)C1[CH]CNCS1 + [H]   398.3
N-H   CC(C)C1CC[N]CS1 + [H]    390.1
C-H   CC(C)C1CCN[CH]S1 + [H]   367.9

### C=CCN1C=CNC=C1

bond  radicals formed           bond dissociation enthalpy (kJ/mol)
C-C   [CH]=C + [CH2]N1C=CNC=C1  372.7
C-N   [CH2]C=C + C1=CNC=C[N]1   134.2
C-H   [CH]=CCN1C=CNC=C1 + [H]   461.5
C-H   C=[C]CN1C=CNC=C1 + [H]    444.1
C-H   C=C[CH]N1C=CNC=C1 + [H]   327.0
C-H   C=CCN1[C]=CNC=C1 + [H]    407.4
C-H   C=CCN1C=[C]NC=C1 + [H]    408.9
N-H   C=CCN1C=C[N]C=C1 + [H]    254.0

### CS(=O)(=O)C1(NO)CC1

bond  radicals formed                bond dissociation enthalpy (kJ/mol)
C-S   [CH3] + O=[S](=O)C1(NO)CC1     303.8
C-S   C[S](=O)=O + ON[C]1CC1         326.8
C-N   CS(=O)(=O)[C]1CC1 + [NH]O      343.3
N-O   CS(=O)(=O)C1([NH])CC1 + [OH]   252.7
C-H   [CH2]S(=O)(=O)C1(NO)CC1 + [H]  437.5
N-H   CS(=O)(=O)C1([N]O)CC1 + [H]    353.7
O-H   CS(=O)(=O)C1(N[O])CC1 + [H]    326.2
C-H   CS(=O)(=O)C1(NO)[CH]C1 + [H]   461.5